**Enthalpies of isomers (computed, isolated molecules, 298.15 K)**

**C8H16OS (±0.2 kcal/mol)**

isomer: enthalpy above the lowest of these (kcal/mol)
- CS/C=C(\O)CC(C)(C)C: 0.0
- CS/C=C(/O)CC(C)(C)C: 3.8

**C7H12O2 (±0.4 kcal/mol)**

- CC(C)(C)/C=C/C(=O)O: 0.0
- CC/C=C/C(=O)OCC: 10.8
- C/C=C/C(=O)CCCO: 22.3
- CCCC(=O)/C=C/OC: 28.3
- OCCC=C=CCCO: 51.4
- OCC=C=CCCCO: 52.6
- COCCC=C=CCO: 61.8
- COCC=C=CCCO: 62.3

**C14H9F3N2O (±0.3 kcal/mol)**

- O=Cc1cncc(/N=C/c2ccccc2C(F)(F)F)c1: 0.0
- O=Cc1cncc(/N=C\c2ccccc2C(F)(F)F)c1: 4.4

**C12H11N3O4 (±0.3 kcal/mol)**

- O=C(Nc1ccncc1)[C@@H]1C[C@H](Oc2ccno2)O1: 0.0
- O=C(Nc1ccncc1)[C@@H]1C[C@@H](Oc2ccno2)O1: 1.1

**C4H9BrO2 (±0.3 kcal/mol)**

- OCCC[C@@H](O)Br: 0.0
- OCC[C@@H](Br)CO: 2.8
- OCC(CO)CBr: 4.7
- CO[C@@H](Br)CCO: 10.4
- COC[C@@H](O)CBr: 12.2

**C6H11NO3 (±0.5 kcal/mol)**

- CC[C@@H](CC(N)=O)C(=O)O: 0.0
- CC(=O)NC[C@@H](C)C(=O)O: 2.6
- CC(=O)C[C@@H](CN)C(=O)O: 15.9
- NC[C@@H](C=O)CCC(=O)O: 24.9
- CC(=O)NC[C@@H](O)CC=O: 25.2
- NC(=O)C[C@@H](CO)CC=O: 26.5
- NC(=O)[C@@H](C=O)CCCO: 27.3
- CC(=O)N[C@@H](C=O)CCO: 27.9
- CO[C@@H](CC=O)CC(N)=O: 34.9
- CN(C)C[C@@H](C=O)C(=O)O: 36.2
- COC[C@@H](C=O)NC(C)=O: 39.6
- NC[C@@H](CC(=O)O)[C@@H]1CO1: 47.7